## Proton affinities, computed (isolated molecules, 298.15 K, from a machine-learned potential, ±0.5 kcal/mol)

### N#CCCC(=O)C(=O)O

ion formed: atom, proton affinity (kcal/mol)
[NH+]#CCCC(=O)C(=O)O: N, 189.1
N#CCCC(=O)C(O)=[OH+]: O, 183.4
N#CCCC(=[OH+])C(=O)O: O, 177.6
N#CCCC(=O)C(=O)[OH2+]: O, 167.5

### NCCC(=O)C(=O)O

[NH3+]CCC(=O)C(=O)O: N, 218.6